Conformers of C=C(C)COCOCC#N (calculated, isolated molecules, atoms numbered as in the SMILES, hydrogens last, from a machine-learned potential, ±0.1 kcal/mol)

| conformer | shape | relative energy (kcal/mol) |
| --- | --- | --- |
| 1 | C1-C2-C4-O5 -123°; C2-C4-O5-C6 71°; C4-O5-C6-O7 70°; O5-C6-O7-C8 64°; C6-O7-C8-C9 69° | 0.00 |
| 2 | C1-C2-C4-O5 126°; C2-C4-O5-C6 179°; C4-O5-C6-O7 70°; O5-C6-O7-C8 63°; C6-O7-C8-C9 69° | 0.44 |
| 3 | C1-C2-C4-O5 0°; C2-C4-O5-C6 -179°; C4-O5-C6-O7 -69°; O5-C6-O7-C8 -63°; C6-O7-C8-C9 -68° | 0.57 |
| 4 | C1-C2-C4-O5 -125°; C2-C4-O5-C6 171°; C4-O5-C6-O7 70°; O5-C6-O7-C8 62°; C6-O7-C8-C9 -89° | 0.57 |
| 5 | C1-C2-C4-O5 -119°; C2-C4-O5-C6 -173°; C4-O5-C6-O7 -70°; O5-C6-O7-C8 -60°; C6-O7-C8-C9 90° | 0.76 |